Molecules relaxed and distorted, calculated positions (Å). Atoms in the order of the SMILES, hydrogens last

## COP(OC)OCC(F)F

6.5 kcal/mol higher:
19
positions
C 1.846 -0.016 2.467
O 1.143 -0.659 1.405
P 1.300 -0.012 -0.070
O 0.346 1.280 0.196
C 0.237 2.229 -0.869
O 0.322 -1.029 -0.855
C -0.983 -1.320 -0.369
C -1.890 -1.411 -1.567
F -2.036 -0.186 -2.134
F -3.020 -1.783 -1.189
H 1.903 -0.724 3.287
H 2.856 0.258 2.156
H 1.313 0.878 2.786
H -0.525 1.909 -1.578
H -0.048 3.177 -0.426
H 1.189 2.344 -1.390
H -1.348 -0.536 0.294
H -0.977 -2.273 0.157
H -1.530 -2.094 -2.333

Relaxed:
19
positions
C 1.846 -0.016 2.467
O 1.143 -0.659 1.405
P 1.300 -0.012 -0.070
O 0.346 1.280 0.196
C 0.237 2.229 -0.869
O 0.322 -1.029 -0.855
C -0.983 -1.320 -0.369
C -1.890 -1.411 -1.567
F -2.036 -0.186 -2.134
F -3.118 -1.816 -1.157
H 1.903 -0.724 3.287
H 2.856 0.258 2.156
H 1.313 0.878 2.786
H -0.525 1.909 -1.578
H -0.048 3.177 -0.426
H 1.189 2.344 -1.390
H -1.348 -0.536 0.294
H -0.977 -2.273 0.157
H -1.530 -2.094 -2.333

## NC(=O)NC(=S)NC(N)=O

37.0 kcal/mol higher:
16
positions
N -1.871 -2.419 -1.194
C -1.187 -1.482 -0.361
O -1.422 -1.505 0.843
N -0.508 -0.633 -1.094
C 0.349 0.423 -0.540
S 1.146 1.198 -1.714
N 0.320 0.577 0.743
C 0.994 1.429 1.658
N 1.789 2.222 0.922
O 0.811 1.360 2.776
H -2.384 -3.143 -0.633
H -1.645 -2.628 -2.078
H -0.485 -0.751 -2.080
H -0.275 -0.124 1.253
H 2.301 3.006 1.558
H 1.931 2.410 -0.053

Relaxed:
16
positions
N -1.930 -2.419 -1.131
C -1.276 -1.512 -0.353
O -1.413 -1.458 0.854
N -0.477 -0.639 -1.080
C 0.336 0.388 -0.621
S 1.179 1.237 -1.775
N 0.326 0.552 0.713
C 1.018 1.451 1.570
N 1.868 2.315 0.996
O 0.795 1.366 2.757
H -2.400 -3.148 -0.626
H -1.601 -2.639 -2.052
H -0.467 -0.705 -2.085
H -0.287 -0.078 1.229
H 2.341 2.949 1.610
H 1.989 2.340 -0.005